Enthalpies of homolysis, computed (gas phase, 298.15 K, ±0.02 eV)

CS(=O)(=O)COC(=O)CC#N:

| bond | radicals formed | enthalpy of homolysis (eV) |
| --- | --- | --- |
| C-S | C[S](=O)=O + [CH2]OC(=O)CC#N | 2.928 |
| C-S | [CH3] + N#CCC(=O)OC[S](=O)=O | 3.180 |
| C-C | CS(=O)(=O)CO[C]=O + [CH2]C#N | 3.644 |
| C-O | [CH2]S(C)(=O)=O + N#CCC([O])=O | 3.885 |
| C-H | CS(=O)(=O)COC(=O)[CH]C#N + [H] | 3.999 |
| C-O | CS(=O)(=O)C[O] + N#CC[C]=O | 4.349 |
| C-H | CS(=O)(=O)[CH]OC(=O)CC#N + [H] | 4.361 |
| C-H | [CH2]S(=O)(=O)COC(=O)CC#N + [H] | 4.558 |
| C-C | [CH2]C(=O)OCS(C)(=O)=O + [C]#N | 4.882 |

Clc1ccc(C2CCC2)cc1:

| bond | radicals formed | enthalpy of homolysis (eV) |
| --- | --- | --- |
| C-H | Clc1ccc([C]2CCC2)cc1 + [H] | 3.723 |
| C-Cl | [Cl] + [c]1ccc(C2CCC2)cc1 | 4.219 |
| C-H | Clc1ccc(C2C[CH]C2)cc1 + [H] | 4.345 |
| C-H | Clc1ccc(C2[CH]CC2)cc1 + [H] | 4.347 |
| C-C | Clc1cc[c]cc1 + [CH]1CCC1 | 4.533 |
| C-H | Clc1c[c]c(C2CCC2)cc1 + [H] | 4.866 |
| C-H | Clc1[c]cc(C2CCC2)cc1 + [H] | 4.952 |

COc1cc(F)[nH]n1:

| bond | radicals formed | enthalpy of homolysis (eV) |
| --- | --- | --- |
| C-O | [CH3] + [O]c1cc(F)[nH]n1 | 2.851 |
| N-H | COC1=N[N]C(F)=C1 + [H] | 4.082 |
| C-H | [CH2]Oc1cc(F)[nH]n1 + [H] | 4.289 |
| C-O | C[O] + Fc1c[c]n[nH]1 | 4.685 |
| C-H | COc1[c]c(F)[nH]n1 + [H] | 5.341 |
| C-F | COc1c[c][nH]n1 + [F] | 5.569 |

C=CCCC=CSC:

| bond | radicals formed | enthalpy of homolysis (eV) |
| --- | --- | --- |
| C-C | [CH2]C=C + [CH2]C=CSC | 2.476 |
| C-S | C=CCCC=C[S] + [CH3] | 2.875 |
| C-H | C=CC[CH]C=CSC + [H] | 3.585 |
| C-H | C=C[CH]CC=CSC + [H] | 3.690 |
| C-S | [CH]=CCCC=C + C[S] | 3.691 |
| C-H | [CH2]SC=CCCC=C + [H] | 4.069 |
| C-C | [CH]=C + [CH2]CC=CSC | 4.360 |
| C-C | [CH2]CC=C + [CH]=CSC | 4.402 |
| C-H | C=CCCC=[C]SC + [H] | 4.470 |
| C-H | C=[C]CCC=CSC + [H] | 4.653 |
| C-H | C=CCC[C]=CSC + [H] | 4.675 |
| C-H | [CH]=CCCC=CSC + [H] | 4.835 |

CC(=O)CNCC(C)C:

| bond | radicals formed | enthalpy of homolysis (eV) |
| --- | --- | --- |
| C-H | CC(=O)[CH]NCC(C)C + [H] | 3.223 |
| C-C | C[C]=O + [CH2]NCC(C)C | 3.285 |
| C-N | [CH2]C(C)=O + CC(C)C[NH] | 3.326 |
| C-C | [CH2]NCC(C)=O + C[CH]C | 3.467 |
| C-N | CC(=O)C[NH] + [CH2]C(C)C | 3.590 |
| C-C | [CH3] + CC(C)CNC[C]=O | 3.638 |
| C-C | C[CH]CNCC(C)=O + [CH3] | 3.837 |
| C-H | CC(=O)CN[CH]C(C)C + [H] | 3.974 |
| N-H | CC(=O)C[N]CC(C)C + [H] | 4.097 |
| C-H | [CH2]C(=O)CNCC(C)C + [H] | 4.177 |
| C-H | C[C](C)CNCC(C)=O + [H] | 4.189 |
| C-H | [CH2]C(C)CNCC(C)=O + [H] | 4.413 |

CC(=O)OCC(N)CCN:

| bond | radicals formed | enthalpy of homolysis (eV) |
| --- | --- | --- |
| C-C | CC(=O)OC[CH]N + [CH2]CN | 3.508 |
| C-C | [CH2]C(N)COC(C)=O + [CH2]N | 3.605 |
| C-C | [CH2]OC(C)=O + N[CH]CCN | 3.630 |
| C-N | [CH2]CC(N)COC(C)=O + [NH2] | 3.722 |
| C-N | CC(=O)OC[CH]CCN + [NH2] | 3.810 |
| C-O | CC([O])=O + [CH2]C(N)CCN | 3.902 |
| C-H | CC(=O)OC[C](N)CCN + [H] | 3.928 |
| C-H | CC(=O)OCC(N)C[CH]N + [H] | 3.944 |
| C-C | [CH3] + NCCC(N)CO[C]=O | 4.074 |
| C-H | [CH2]C(=O)OCC(N)CCN + [H] | 4.270 |
| C-O | C[C]=O + NCCC(N)C[O] | 4.302 |
| C-H | CC(=O)OCC(N)[CH]CN + [H] | 4.328 |
| N-H | CC(=O)OCC(N)CC[NH] + [H] | 4.347 |
| C-H | CC(=O)O[CH]C(N)CCN + [H] | 4.362 |
| N-H | CC(=O)OCC([NH])CCN + [H] | 4.373 |

NN1CC(C2CC2)CC1=O:

| bond | radicals formed | enthalpy of homolysis (eV) |
| --- | --- | --- |
| N-N | [NH2] + O=C1CC(C2CC2)C[N]1 | 3.295 |
| N-H | [NH]N1CC(C2CC2)CC1=O + [H] | 3.564 |
| C-H | NN1[CH]C(C2CC2)CC1=O + [H] | 4.061 |
| C-H | NN1C[C](C2CC2)CC1=O + [H] | 4.127 |
| C-H | NN1CC(C2CC2)[CH]C1=O + [H] | 4.129 |
| C-C | NN1C[CH]CC1=O + [CH]1CC1 | 4.227 |
| C-H | NN1CC([C]2CC2)CC1=O + [H] | 4.631 |
| C-H | NN1CC(C2[CH]C2)CC1=O + [H] | 4.729 |

C#CC1CCCCC1N(C)C:

| bond | radicals formed | enthalpy of homolysis (eV) |
| --- | --- | --- |
| C-N | C#CC1CCCCC1[N]C + [CH3] | 3.278 |
| C-N | C#CC1[CH]CCCC1 + C[N]C | 3.359 |
| C-H | C#C[C]1CCCCC1N(C)C + [H] | 3.786 |
| C-H | C#CC1CCCCC1N([CH2])C + [H] | 3.934 |
| C-H | C#CC1CCCC[C]1N(C)C + [H] | 3.977 |
| C-H | C#CC1CCC[CH]C1N(C)C + [H] | 4.281 |
| C-H | C#CC1CC[CH]CC1N(C)C + [H] | 4.290 |
| C-H | C#CC1C[CH]CCC1N(C)C + [H] | 4.303 |
| C-H | C#CC1[CH]CCCC1N(C)C + [H] | 4.331 |
| C-C | [C]#C + CN(C)C1[CH]CCCC1 | 5.346 |
| C-H | [C]#CC1CCCCC1N(C)C + [H] | 5.693 |